Isomers of C10H12F6N2O2, computed (isolated molecules, 298.15 K, machine-learned potential, ±0.3 kcal/mol)

isomer: enthalpy above the lowest of these (kcal/mol)
O=[N+]([O-])[C@@H]1CC[C@H]2CN[C@@H](C(F)(F)F)[C@@H](C(F)(F)F)[C@@H]21: 0.0
O=[N+]([O-])[C@@H]1CC[C@@H]2CN[C@@H](C(F)(F)F)[C@@H](C(F)(F)F)[C@@H]21: 1.6
O=[N+]([O-])[C@@H]1CC[C@@H]2CN[C@H](C(F)(F)F)[C@@H](C(F)(F)F)[C@@H]21: 3.0
O=[N+]([O-])[C@@H]1CC[C@@H]2CN[C@@H](C(F)(F)F)[C@H](C(F)(F)F)[C@@H]21: 5.0